Deprotonation enthalpies, computed (gas phase, 298.15 K, ±0.5 kcal/mol)

**CC(=O)CN(C)C**

ion formed: atom | deprotonation enthalpy (kcal/mol)
- CC(=O)[CH-]N(C)C: C | 365.4
- [CH2-]C(=O)CN(C)C: C | 365.9

**CC(C)C1CCCC(C(N)=O)C1**

- CC(C)C1CCCC(C([NH-])=O)C1: N | 358.5
- CC(C)C1CCC[C-](C(N)=O)C1: C | 374.7

**CS(=O)(=O)c1cccc(S(=O)(=O)NCCl)c1**

- [CH2-]S(=O)(=O)c1cccc(S(=O)(=O)NCCl)c1: C | 355.2

**C#CNC(N)=S**

- C#C[N-]C(N)=S: N | 334.5
- C#CNC([NH-])=S: N | 341.5
- [C-]#CNC(N)=S: C | 358.3

**CSCS(=O)(=O)c1nc2c([nH]1)CN2**

- CSCS(=O)(=O)c1nc2c([n-]1)CN2: N | 330.5
- CS[CH-]S(=O)(=O)c1nc2c([nH]1)CN2: C | 347.2
- CSCS(=O)(=O)c1nc2c([nH]1)C[N-]2: N | 358.7